Calculated proton affinities (isolated molecules, 298.15 K, from a machine-learned potential, ±0.5 kcal/mol)

**NC1C2CCCC12**

ion formed: atom, proton affinity (kcal/mol)
- [NH3+]C1C2CCCC12: N, 218.7

**O=C(O)C1C2CCCC21**

- OC(=[OH+])C1C2CCCC21: O, 200.9

**O=CC1C2CCCC12**

- [OH+]=CC1C2CCCC12: O, 203.8